**Calculated electron affinities of radicals (gas phase, 298.15 K, ±2 kJ/mol)**

radical	anion	electron affinity (kJ/mol)
O=C([CH]CC(F)(F)F)OO	O=C([CH-]CC(F)(F)F)OO	255
[O]OC(=O)CCC(F)(F)F	O=C(CCC(F)(F)F)O[O-]	272
[CH2]C(=O)NC1CCNC1	[CH2-]C(=O)NC1CCNC1	170
CC(=O)[N]C1CCNC1	CC(=O)[N-]C1CCNC1	268
CC(=O)NC1CC[N]C1	CC(=O)NC1CC[N-]C1	112
[O]C(=O)CSCC(F)(F)F	O=C([O-])CSCC(F)(F)F	384
O=C(O)[CH]SCC(F)(F)F	O=C(O)[CH-]SCC(F)(F)F	223
COC(=O)[CH]Cc1cccc(C=O)c1	COC(=O)[CH-]Cc1cccc(C=O)c1	198